**Calculated bond lengths and angles of C=C[C@@H]1CCCC[C@H]1CNc1cnoc1 (isolated molecules, atoms numbered as in the SMILES, hydrogens last)**

bond: length (Å)
- C1=C2: 1.334
- C2-C3: 1.498
- C3-C4: 1.534
- C4-C5: 1.523
- C5-C6: 1.522
- C6-C7: 1.523
- C7-C8: 1.528
- C8-C9: 1.533
- C9-N10: 1.453
- N10-C11: 1.388
- C11:C12: 1.425
- C12:N13: 1.307
- N13:O14: 1.380
- O14:C15: 1.355
- C8-C3: 1.538
- C15:C11: 1.360

angle: value (degrees)
- C1-C2-C3: 124.9
- C2-C3-C4: 109.2
- C2-C3-C8: 112.9
- C4-C3-C8: 110.5
- C3-C4-C5: 112.1
- C4-C5-C6: 110.8
- C5-C6-C7: 110.7
- C6-C7-C8: 112.4
- C7-C8-C9: 109.6
- C7-C8-C3: 110.3
- C9-C8-C3: 112.3
- C8-C9-N10: 116.6
- C9-N10-C11: 116.8
- N10-C11-C12: 126.5